**Tautomers, calculated (isolated molecules, 298.15 K, ±1.9 kJ/mol)**

tautomer A,tautomer B,ΔH (A to B) (kJ/mol),ΔG (A to B) (kJ/mol)
CCc1nc(F)cs1,CC=C1NC(F)=CS1,104.0,100.5
CN(C)C1CCC(C(=O)O)CC1,CN(C)C1CCC(=C(O)O)CC1,108.0,106.0